**Computed binding of pairs of molecules (gas phase, best geometry found, against the relaxed molecules far apart, from a machine-learned potential, ±0.004 eV)**

| pair | binding energy (eV) |
| --- | --- |
| C[C@@H](Br)[C@@H]1CO1 with CO | 0.261 |
| OCSSCF with N | 0.231 |
| Fc1ccn[nH]1 with COC | 0.372 |
| CP(C)CF with CN | 0.169 |
| NC(N)=O with C#N | 0.315 |
| C#CC=O with C1CO1 | 0.202 |
| C[P@@H]S(C)(=O)=O with Cl | 0.304 |
| CCO with CC=O | 0.272 |
| CF with CF | 0.101 |
| C#C with O=S=O | 0.110 |
| O/N=C/CS with C1CCOC1 | 0.266 |
| CN with Oc1ccccn1 | 0.488 |